Tautomers (computed, isolated molecules, 298.15 K, ±0.3 to 0.7 kcal/mol):

tautomer A: tautomer B, ΔH (A to B) (kcal/mol), ΔG (A to B) (kcal/mol), B at equilibrium (%)
ONc1ncc[nH]1: ON=c1[nH]cc[nH]1, 5.4, 4.3, <1
CS(=O)(=O)C(O)C(=O)OCc1ccccc1: CS(=O)(=O)C(=O)C(O)OCc1ccccc1, 20.3, 20.2, <1
CS(=O)(=O)C(O)C(=O)OCc1ccccc1: CS(=O)(=O)C(O)=C(O)OCc1ccccc1, 19.9, 20.4, <1
CN(C)C(N)C(=O)NCC#N: CN(C)C(N)C(O)=NCC#N, 10.8, 11.0, <1
CN(C)C(N)C(=O)NCC#N: CN(C)C(=N)C(O)NCC#N, 12.5, 12.1, <1
CN(C)C(N)C(=O)NCC#N: CN(C)C(N)=C(O)NCC#N, 21.2, 21.1, <1
C=CC1CCCC1=O: CC=C1CCC=C1O, 4.6, 3.8, <1
C=CC1CCCC1=O: CC=C1CCCC1=O, -5.1, -5.5, >99
C=CC1CCCC1=O: C=CC1=C(O)CCC1, 5.5, 5.5, <1
C=CC1CCCC1=O: C=CC1CCC=C1O, 10.8, 10.8, <1
O=CC1CC(=O)N(Br)C1: OC=C1C=C(O)N(Br)C1, 24.3, 23.8, <1
O=CC1CC(=O)N(Br)C1: O=CC1C=C(O)N(Br)C1, 20.8, 20.8, <1
O=CC1CC(=O)N(Br)C1: O=C1CC(=CO)CN1Br, 7.4, 7.4, <1
CC(=O)Oc1cc(C(C)C)n[nH]1: C=C(O)Oc1cc(C(C)C)[nH]n1, 22.4, 23.2, <1
CC(=O)Oc1cc(C(C)C)n[nH]1: C=C(O)Oc1cc(C(C)C)n[nH]1, 27.3, 27.7, <1
CC(=O)Oc1cc(C(C)C)n[nH]1: CC(=O)Oc1cc(C(C)C)[nH]n1, -0.4, -0.4, 68
C=C(C)c1cnc[nH]1: C=C(C)c1c[nH]cn1, -0.3, -0.1, 52
C=C(C)c1cnc[nH]1: CC(C)=C1C=NC=N1, 9.3, 9.0, <1
CC(=O)CC1CCCC1=O: CC(O)=CC1CCCC1=O, 8.3, 9.2, <1
CC(=O)CC1CCCC1=O: CC(O)=CC1CCC=C1O, 22.6, 23.1, <1
CC(=O)CC1CCCC1=O: CC(O)=CC1=C(O)CCC1, 16.2, 16.5, <1
CC(=O)CC1CCCC1=O: C=C(O)CC1CCC=C1O, 23.9, 24.7, <1
O=CC1CC([N+](=O)[O-])CCC1=O: O=CC1CC(=[N+]([O-])O)CCC1=O, 10.7, 10.8, <1
O=CC1CC([N+](=O)[O-])CCC1=O: [O-][N+](O)=C1CC=C(O)C(=CO)C1, 20.8, 21.2, <1
O=CC1CC([N+](=O)[O-])CCC1=O: O=C1CCC(=[N+]([O-])O)CC1=CO, 6.0, 6.9, <1
O=CC1CC([N+](=O)[O-])CCC1=O: O=CC1=C(O)CCC(=[N+]([O-])O)C1, 6.1, 6.9, <1
C=C(C)CC=C=O: C=C(C)CC#CO, 30.0, 29.0, <1
CSC1CCC(=O)C(S(C)(=O)=O)C1: CSC1CC=C(O)C(S(C)(=O)=O)C1, 7.5, 7.7, <1
CSC1CCC(=O)C(S(C)(=O)=O)C1: CSC1CCC(O)=C(S(C)(=O)=O)C1, 2.6, 2.9, <1
N#CCC[N+](=O)[O-]: N#CCC=[N+]([O-])O, 11.7, 11.6, <1